Calculated electron affinities of radicals (isolated molecules, 298.15 K, ±0.4 kcal/mol):

radical	anion	electron affinity (kcal/mol)
O=NOC[S]	O=NOC[S-]	60.6